Calculated conformers (isolated molecules, atoms numbered as in the SMILES, hydrogens last, machine-learned potential, ±0.004 eV):

C[P@](CO)c1ncsc1C(=O)[C@@H]1CC[C@@H](F)C1:

conformer: shape | ΔE (eV)
1: C1-P2-C3-O4 -38°; P2-C3-O4-H23 -53°; C1-P2-C5-N6 68°; S8-C9-C10-O11 -1°; C9-C10-C12-C13 -79°; hydrogen bond O4-H···N6 1.96 Å | 0.000
2: C1-P2-C3-O4 -41°; P2-C3-O4-H23 -62°; C1-P2-C5-N6 87°; S8-C9-C10-O11 -3°; C9-C10-C12-C13 -83°; hydrogen bond O4-H···N6 1.98 Å | 0.014
3: C1-P2-C3-O4 133°; P2-C3-O4-H23 59°; C1-P2-C5-N6 -17°; S8-C9-C10-O11 178°; C9-C10-C12-C13 -156°; hydrogen bond O4-H···O11 2.02 Å | 0.096
4: C1-P2-C3-O4 -42°; P2-C3-O4-H23 -39°; C1-P2-C5-N6 30°; S8-C9-C10-O11 149°; C9-C10-C12-C13 -77°; hydrogen bond O4-H···N6 2.18 Å | 0.134

C[P@](CO)c1nn[nH]n1:

1: C1-P2-C3-O4 -44°; P2-C3-O4-H15 -68°; C1-P2-C5-N6 97°; hydrogen bond O4-H···N6 2.06 Å | 0.000
2: C1-P2-C3-O4 -47°; P2-C3-O4-H15 -68°; C1-P2-C5-N6 -72°; hydrogen bond O4-H···N9 2.15 Å | 0.052
3: C1-P2-C3-O4 -172°; P2-C3-O4-H15 64°; C1-P2-C5-N6 -45°; hydrogen bond O4-H···N9 2.16 Å | 0.107
4: C1-P2-C3-O4 -48°; P2-C3-O4-H15 66°; C1-P2-C5-N6 169° | 0.160
5: C1-P2-C3-O4 -45°; P2-C3-O4-H15 -173°; C1-P2-C5-N6 -26° | 0.160

C[P@](CO)c1nnsc1C(C)(C)C:

1: C1-P2-C3-O4 -40°; P2-C3-O4-H19 -56°; C1-P2-C5-N6 72°; S8-C9-C10-C11 114°; hydrogen bond O4-H···N6 1.99 Å | 0.000
2: C1-P2-C3-O4 -160°; P2-C3-O4-H19 77°; C1-P2-C5-N6 82°; S8-C9-C10-C11 -8°; hydrogen bond O4-H···N6 2.24 Å | 0.131
3: C1-P2-C3-O4 75°; P2-C3-O4-H19 62°; C1-P2-C5-N6 49°; S8-C9-C10-C11 -1° | 0.167